**Enthalpies of isomers, computed (isolated molecules, 298.15 K, from a machine-learned potential, ±1.4 kJ/mol)**

C3H4N4O2:

| isomer | ΔH relative to the lowest isomer listed (kJ/mol) |
| --- | --- |
| COC(=O)n1ncnn1 | 66.8 |
| O=CCOc1nn[nH]n1 | 130.7 |
| O=Cn1cnnc1NO | 149.6 |
| [N-]=[N+]=NC(=O)CC(N)=O | 0.0 |
| O/N=C\n1cnnc1O | 146.2 |
| Nc1cn[nH]c1[N+](=O)[O-] | 237.9 |

C10H17N3O:

| isomer | ΔH relative to the lowest isomer listed (kJ/mol) |
| --- | --- |
| C[C@H]1CC[C@@H](CNc2ccon2)CN1 | 1.7 |
| C[C@H]1CC[C@H](CNc2ccon2)CN1 | 0.0 |